**Bond strengths (computed, isolated molecules, 298.15 K, ±0.5 kcal/mol)**

FCC#CCCc1ccccc1:

bond	radicals formed	bond dissociation enthalpy (kcal/mol)
C-C	[C]#CCF + [CH2]Cc1ccccc1	126.4
C-C	[CH2]F + [C]#CCCc1ccccc1	123.2
C-H	FCC#CCCc1cc[c]cc1 + hydrogen atom ([H])	112.9
C-H	FCC#CCCc1c[c]ccc1 + hydrogen atom ([H])	112.6
C-H	FCC#CCCc1[c]cccc1 + hydrogen atom ([H])	112.4
C-C	[CH2]CC#CCF + phenyl radical ([c]1ccccc1)	103.8
C-F	fluorine atom ([F]) + [CH2]C#CCCc1ccccc1	98.1
C-H	FCC#C[CH]Cc1ccccc1 + hydrogen atom ([H])	89.4
C-H	FCC#CC[CH]c1ccccc1 + hydrogen atom ([H])	89.2
C-H	F[CH]C#CCCc1ccccc1 + hydrogen atom ([H])	88.8
C-C	[CH2]C#CCF + benzyl radical ([CH2]c1ccccc1)	66.8

N#CCC=CC(=O)CC(F)(F)F:

bond	radicals formed	bond dissociation enthalpy (kcal/mol)
C-F	N#CCC=CC(=O)C[C](F)F + fluorine atom ([F])	126.3
C-H	N#CCC=[C]C(=O)CC(F)(F)F + hydrogen atom ([H])	110.9
C-H	N#CC[C]=CC(=O)CC(F)(F)F + hydrogen atom ([H])	110.8
C-C	[C]#N + [CH2]C=CC(=O)CC(F)(F)F	101.3
C-H	N#CCC=CC(=O)[CH]C(F)(F)F + hydrogen atom ([H])	97.8
C-C	[CH]=CCC#N + O=[C]CC(F)(F)F	97.2
C-C	[CH2]C#N + [CH]=CC(=O)CC(F)(F)F	93.6
C-C	[CH2]C(=O)C=CCC#N + F[C](F)F	90.6
C-C	N#CCC=C[C]=O + [CH2]C(F)(F)F	83.4
C-H	N#C[CH]C=CC(=O)CC(F)(F)F + hydrogen atom ([H])	79.9